Calculated positions (pm), a relaxed molecule. Atoms in the order of the SMILES, hydrogens last

## CC(C)C=C=CN(C)C

atom x y z
C1 -87.3 -125.8 -192.5
C2 -48.0 -217.4 -77.9
C3 89.5 -279.4 -101.7
C4 -49.2 -147.0 55.9
C5 -71.7 -19.2 73.7
C6 -97.5 109.8 79.5
N7 -3.9 213.1 64.0
C8 -23.5 323.0 156.7
C9 133.6 168.8 57.7
H10 -16.6 -43.3 -201.7
H11 -87.8 -180.8 -286.6
H12 -186.1 -82.9 -176.8
H13 -120.8 -298.9 -71.6
H14 118.7 -344.7 -19.4
H15 165.0 -201.1 -110.9
H16 90.1 -338.1 -193.5
H17 -27.2 -209.3 142.2
H18 -199.1 143.8 95.7
H19 38.4 407.2 126.3
H20 2.6 295.7 259.9
H21 -127.7 354.3 154.6
H22 197.8 254.5 38.8
H23 165.6 120.2 151.0
H24 145.3 97.2 -23.3